A distorted molecule, computed positions (nm), displacements from the relaxed shape (nm), forces (kJ/mol/nm, ±9) and work on the way back, half of force times distance (kJ/mol). Atoms in the order of the SMILES, hydrogens last

## CN(C)CO[SiH2]c1ccc([N+](=O)[O-])cc1

{"atoms": ["C", "N", "C", "C", "O", "Si", "C", "C", "C", "C", "N", "O", "O", "C", "C", "H", "H", "H", "H", "H", "H", "H", "H", "H", "H", "H", "H", "H", "H"],
 "positions": [[-0.2454, 0.0231, 0.2348], [-0.2045, 0.0353, 0.0727], [-0.1328, 0.1537, 0.0636], [-0.2913, -0.0018, 0.0018], [-0.2392, -0.0675, -0.1151], [-0.1136, -0.1755, -0.1052], [0.0474, -0.0909, -0.0818], [0.1174, -0.087, 0.038], [0.2474, -0.034, 0.0579], [0.3049, 0.0243, -0.0542], [0.4293, 0.0737, -0.0409], [0.4964, 0.0786, 0.0907], [0.5126, 0.1114, -0.1542], [0.2487, 0.0138, -0.1811], [0.129, -0.0555, -0.203], [-0.1575, 0.073, 0.2993], [-0.3336, 0.1102, 0.2431], [-0.2758, -0.0692, 0.2632], [-0.0478, 0.1737, 0.1252], [-0.1978, 0.2361, 0.051], [-0.0899, 0.1484, -0.0586], [-0.3468, -0.0931, 0.0344], [-0.3587, 0.0726, -0.0383], [-0.1332, -0.2726, -0.0034], [-0.1055, -0.2378, -0.2337], [0.0535, -0.1257, 0.1258], [0.2836, -0.0251, 0.1547], [0.3147, 0.0413, -0.271], [0.083, -0.0618, -0.2947]],
 "displacements": [[-0.0008, -0.0087, 0.0097], [-0.0126, 0.0094, -0.0171], [-0.0045, 0.002, 0.0101], [0.0024, 0.009, 0.0075], [-0.0041, -0.0078, 0.0089], [-0.0008, -0.0061, 0.0073], [-0.0094, 0.0045, 0.0055], [0.0024, -0.001, -0.0018], [0.0066, -0.0037, 0.0002], [-0.0032, 0.0072, -0.0003], [-0.0117, -0.0036, -0.0047], [0.0114, -0.0065, 0.013], [0.013, -0.0047, -0.0179], [-0.0063, 0.0041, 0.0006], [-0.0003, -0.008, -0.0059], [0.0059, 0.0186, 0.0053], [-0.012, 0.001, 0.0062], [0.0115, -0.0046, 0.0109], [-0.0053, 0.0045, 0.007], [-0.0001, -0.0003, -0.012], [0.0032, 0.0017, -0.0093], [0.0094, -0.0051, -0.0054], [-0.0015, -0.0014, -0.0039], [0.0067, -0.0066, 0.0007], [0.0058, -0.0026, 0.0106], [-0.0068, -0.004, -0.0003], [-0.0032, -0.0023, -0.0002], [0.0033, -0.006, -0.0056], [-0.0044, -0.007, 0.0019]],
 "forces": [[1020.0, 7075.0, -2096.0], [10712.0, 2229.0, 15866.0], [1312.0, 603.0, -6329.0], [-10584.0, -6298.0, -9196.0], [1084.0, -665.0, -2203.0], [-1067.0, 1729.0, -339.0], [3066.0, -18.0, -2355.0], [-1262.0, -369.0, 1949.0], [-2799.0, -54.0, -1577.0], [-1261.0, -1273.0, 310.0], [9664.0, 2872.0, 918.0], [-3350.0, -219.0, -5596.0], [-4160.0, -1625.0, 4802.0], [458.0, -784.0, -2789.0], [-347.0, 1218.0, 4736.0], [-1741.0, -1583.0, -1537.0], [1835.0, -2442.0, 38.0], [-776.0, -2667.0, 581.0], [152.0, -441.0, 540.0], [-765.0, 1388.0, 526.0], [-568.0, 333.0, 3180.0], [-415.0, 1306.0, 1071.0], [-790.0, 474.0, -436.0], [-159.0, -713.0, 928.0], [-40.0, -392.0, -747.0], [1490.0, 673.0, -1001.0], [991.0, 20.0, 1239.0], [-1139.0, -130.0, 1560.0], [-562.0, -247.0, -2042.0]],
 "work": [[41.3], [192.7], [34.3], [75.5], [9.4], [6.1], [20.9], [3.1], [9.3], [2.6], [63.9], [54.8], [66.2], [3.9], [18.8], [23.9], [12.1], [-4.8], [-0.5], [3.3], [15.4], [8.2], [-1.1], [-2.1], [3.6], [6.3], [1.7], [5.9], [-0.2]]}

Sum of the work: 674.4 kJ/mol. Energy above the relaxed shape: 709.1 kJ/mol